Reaction enthalpies from bond strengths (calculated, gas phase, 298.15 K, bond dissociation enthalpies in kJ/mol, machine-learned potential, ±2 kJ/mol):

O=CCCCCO + hydrogen chloride (Cl) → O=C(Cl)CCCCO + hydrogen ([H][H]): ΔH 14 kJ/mol
  broken: C-H in O=CCCCCO 370, Cl-H in hydrogen chloride (Cl) 431
  formed: C-Cl in O=C(Cl)CCCCO 352, H-H in hydrogen ([H][H]) 435

O=CCCc1ccc([N+](=O)[O-])cc1 + chloromethane (CCl) → CCCc1ccc([N+](=O)[O-])cc1 + O=CCl: ΔH -23 kJ/mol
  broken: C-C in O=CCCc1ccc([N+](=O)[O-])cc1 352, C-Cl in chloromethane (CCl) 350
  formed: C-C in CCCc1ccc([N+](=O)[O-])cc1 378, C-Cl in O=CCl 347